Computed proton affinities of NC(=O)Cc1ncon1 (isolated molecules, 298.15 K, from a machine-learned potential, ±2 kJ/mol):

| ion formed | atom | proton affinity (kJ/mol) |
| --- | --- | --- |
| NC(=[OH+])Cc1ncon1 | O | 884.9 |
| NC(=O)Cc1noc[nH+]1 | N | 879.0 |
| NC(=O)Cc1nco[nH+]1 | N | 862.1 |